## Bonds broken and formed, computed (gas phase, 298.15 K, bond dissociation enthalpies in kcal/mol, ±0.5 kcal/mol)

N#CCCCC#N + chlorine (ClCl) -> hydrogen chloride (Cl) + N#CCC(Cl)CC#N; broken H-C in N#CCCCC#N 102.2, Cl-Cl in chlorine (ClCl) 57.8; formed H-Cl in hydrogen chloride (Cl) 103.0, C-Cl in N#CCC(Cl)CC#N 84.1; ΔH 160.0 - 187.1 = -27.1 kcal/mol

N#CCCCO + chloromethane (CCl) -> CC(C#N)CCO + hydrogen chloride (Cl); broken C-H in N#CCCCO 93.7, C-Cl in chloromethane (CCl) 83.6; formed C-C in CC(C#N)CCO 82.9, H-Cl in hydrogen chloride (Cl) 103.0; ΔH 177.3 - 185.9 = -8.6 kcal/mol

N#CCCF + water (O) -> N#CCC(O)F + hydrogen ([H][H]); broken C-H in N#CCCF 100.8, O-H in water (O) 118.6; formed C-O in N#CCC(O)F 105.0, H-H in hydrogen ([H][H]) 104.1; ΔH 219.4 - 209.1 = 10.3 kcal/mol

N#CCCOc1ccccc1 + hydrogen bromide (Br) -> N#CC(Br)COc1ccccc1 + hydrogen ([H][H]); broken C-H in N#CCCOc1ccccc1 94.5, Br-H in hydrogen bromide (Br) 87.2; formed C-Br in N#CC(Br)COc1ccccc1 58.5, H-H in hydrogen ([H][H]) 104.1; ΔH 181.7 - 162.6 = 19.1 kcal/mol